Computed isomers (isolated molecules, 298.15 K, ±0.5 kcal/mol):

C4H3N5O2:

isomer: ΔH relative to the lowest isomer listed (kcal/mol)
CN(C#N)C(=O)c1nnon1: 0.0
Cc1nnn(C#N)c1[N+](=O)[O-]: 38.8

C9H10O2S:

C[S@](=O)C1=C[C@H](c2ccco2)C1: 28.5
CS(=O)(=O)[C@H]1C=CC2=CC=C[C@H]21: 0.0